**Isomers, calculated (isolated molecules, 298.15 K, ±0.9 kJ/mol)**

C12H13N5OS2

isomer,relative enthalpy (kJ/mol)
C#Cc1onnc1/N=C(/[C@@H](N)S)[C@H]1C[C@@H](C#C)SCN1,7
C#Cc1onnc1/N=C(/[C@@H]1C[C@H](C#C)SCN1)[C@@H](N)S,5
C#Cc1onnc1/N=C(/[C@@H]1C[C@@H](C#C)SCN1)[C@@H](N)S,0

C8H14O3

isomer,relative enthalpy (kJ/mol)
COC(=O)[C@@H]1CCC[C@@H]1OC,4
COC(=O)[C@@H]1CCC[C@H]1OC,0

C6H7NO3S

isomer,relative enthalpy (kJ/mol)
CS(=O)(=O)/C=C/[C@@H](C#N)C=O,1
CS(=O)(=O)/C=C\[C@@H](C#N)C=O,0

C10H16

isomer,relative enthalpy (kJ/mol)
C1CC([C@@H]2[C@@H]3CCC[C@@H]32)C1,16
C1CC([C@H]2[C@@H]3CCC[C@@H]32)C1,0

C7H11FN2O

isomer,relative enthalpy (kJ/mol)
C=C[C@@H](N/C=C/F)NC(C)=O,12
C=C[C@@H](N/C=C\F)NC(C)=O,0

C7H8N4O2

isomer,relative enthalpy (kJ/mol)
CC(=O)Nc1cc(/C=N\O)ncn1,4
CC(=O)Nc1cc(/C=N/O)ncn1,0